Calculated conformers (isolated molecules, atoms numbered as in the SMILES, hydrogens last, machine-learned potential, ±0.4 kJ/mol)

**CP(C)/C(=C/c1ccccc1C(=O)O)C1CCCCC1**

conformer	shape	energy above the lowest (kJ/mol)
1	C1-P2-C4-C5 -22°; C4-C5-C6-C7 -56°; C10-C11-C12-O13 179°; C11-C12-O14-H32 -180°; P2-C4-C15-C16 -69°; C4 on C15 equatorial	0.00
2	C1-P2-C4-C5 104°; C4-C5-C6-C7 -75°; C10-C11-C12-O13 -165°; C11-C12-O14-H32 -178°; P2-C4-C15-C16 -95°; C4 on C15 equatorial	6.09
3	C1-P2-C4-C5 -14°; C4-C5-C6-C7 -82°; C10-C11-C12-O13 -160°; C11-C12-O14-H32 -178°; P2-C4-C15-C16 -119°; C4 on C15 equatorial	9.26
4	C1-P2-C4-C5 19°; C4-C5-C6-C7 90°; C10-C11-C12-O13 -25°; C11-C12-O14-H32 -180°; P2-C4-C15-C16 -32°; C4 on C15 equatorial	10.76

**CP(C)/C(=C\c1ccccc1C(=O)O)C1CCCCC1**

conformer	shape	energy above the lowest (kJ/mol)
1	C1-P2-C4-C5 55°; C4-C5-C6-C7 -113°; C10-C11-C12-O13 -147°; C11-C12-O14-H32 -179°; P2-C4-C15-C16 172°; C4 on C15 equatorial	0.00
2	C1-P2-C4-C5 166°; C4-C5-C6-C7 87°; C10-C11-C12-O13 -18°; C11-C12-O14-H32 -179°; P2-C4-C15-C16 157°; C4 on C15 equatorial	6.31
3	C1-P2-C4-C5 -169°; C4-C5-C6-C7 67°; C10-C11-C12-O13 179°; C11-C12-O14-H32 180°; P2-C4-C15-C16 -67°; C4 on C15 equatorial	6.56
4	C1-P2-C4-C5 -44°; C4-C5-C6-C7 -60°; C10-C11-C12-O13 5°; C11-C12-O14-H32 180°; P2-C4-C15-C16 -84°; C4 on C15 equatorial	8.86
5	C1-P2-C4-C5 -39°; C4-C5-C6-C7 93°; C10-C11-C12-O13 157°; C11-C12-O14-H32 178°; P2-C4-C15-C16 69°; C4 on C15 equatorial	9.58

**CP(C)/C(=N/[C@@H]1CC[C@H](CO)CC1)c1ccc2ccccc2c1**

conformer	shape	energy above the lowest (kJ/mol)
1	C1-P2-C4-N5 -122°; C4-N5-C6-C7 -115°; C8-C9-C10-O11 174°; C9-C10-O11-H38 177°; P2-C4-C14-C15 57°; N5 on C6 equatorial; C10 on C9 axial	0.00
2	C1-P2-C4-N5 -121°; C4-N5-C6-C7 -117°; C8-C9-C10-O11 63°; C9-C10-O11-H38 -70°; P2-C4-C14-C15 -122°; N5 on C6 equatorial; C10 on C9 axial	0.38
3	C1-P2-C4-N5 20°; C4-N5-C6-C7 -124°; C8-C9-C10-O11 173°; C9-C10-O11-H38 73°; P2-C4-C14-C15 -57°; N5 on C6 equatorial; C10 on C9 axial	1.18
4	C1-P2-C4-N5 -121°; C4-N5-C6-C7 -117°; C8-C9-C10-O11 -60°; C9-C10-O11-H38 -70°; P2-C4-C14-C15 -122°; N5 on C6 equatorial; C10 on C9 axial	8.65
5	C1-P2-C4-N5 20°; C4-N5-C6-C7 -102°; C8-C9-C10-O11 -64°; C9-C10-O11-H38 -180°; P2-C4-C14-C15 -66°; N5 on C6 equatorial; C10 on C9 axial	9.87

**CP(C)/C(=N/[C@@H]1CC[C@@H](CO)CC1)c1ccc2ccccc2c1**

conformer	shape	energy above the lowest (kJ/mol)
1	C1-P2-C4-N5 18°; C4-N5-C6-C7 -123°; C8-C9-C10-O11 -175°; C9-C10-O11-H38 -180°; P2-C4-C14-C15 120°; N5 on C6 equatorial; C10 on C9 equatorial	0.00
2	C1-P2-C4-N5 -121°; C4-N5-C6-C7 -118°; C8-C9-C10-O11 -178°; C9-C10-O11-H38 66°; P2-C4-C14-C15 -119°; N5 on C6 equatorial; C10 on C9 equatorial	0.59
3	C1-P2-C4-N5 -121°; C4-N5-C6-C7 -113°; C8-C9-C10-O11 -62°; C9-C10-O11-H38 180°; P2-C4-C14-C15 56°; N5 on C6 equatorial; C10 on C9 equatorial	0.75
4	C1-P2-C4-N5 -122°; C4-N5-C6-C7 -115°; C8-C9-C10-O11 -174°; C9-C10-O11-H38 -67°; P2-C4-C14-C15 59°; N5 on C6 equatorial; C10 on C9 equatorial	1.17
5	C1-P2-C4-N5 -121°; C4-N5-C6-C7 -120°; C8-C9-C10-O11 60°; C9-C10-O11-H38 69°; P2-C4-C14-C15 -122°; N5 on C6 equatorial; C10 on C9 equatorial	1.57

**CP(C)/C(=N/O)N(N)c1ccc2c(c1)OCC2**

conformer	shape	energy above the lowest (kJ/mol)
1	C1-P2-C4-N5 125°; C4-N5-O6-H24 -177°; P2-C4-N7-N8 127°; C4-N7-N8-H25 -45°; C4-N7-C9-C10 -41°; hydrogen bond N8-H···O6 2.10 Å	0.00
2	C1-P2-C4-N5 -3°; C4-N5-O6-H24 -1°; P2-C4-N7-N8 -58°; C4-N7-N8-H25 -75°; C4-N7-C9-C10 47°	3.05
3	C1-P2-C4-N5 0°; C4-N5-O6-H24 -2°; P2-C4-N7-N8 -57°; C4-N7-N8-H25 41°; C4-N7-C9-C10 -138°	3.55
4	C1-P2-C4-N5 44°; C4-N5-O6-H24 -177°; P2-C4-N7-N8 126°; C4-N7-N8-H25 -46°; C4-N7-C9-C10 -38°; hydrogen bond N8-H···O6 2.11 Å	6.27
5	C1-P2-C4-N5 10°; C4-N5-O6-H24 -179°; P2-C4-N7-N8 -34°; C4-N7-N8-H25 -58°; C4-N7-C9-C10 177°	8.83

**CP(C)/C(=N\O)N(N)c1ccc2c(c1)OCC2**

conformer	shape	energy above the lowest (kJ/mol)
1	C1-P2-C4-N5 64°; C4-N5-O6-H24 177°; P2-C4-N7-N8 166°; C4-N7-N8-H25 -64°; C4-N7-C9-C10 -19°	0.00
2	C1-P2-C4-N5 -162°; C4-N5-O6-H24 -177°; P2-C4-N7-N8 -167°; C4-N7-N8-H25 64°; C4-N7-C9-C10 -161°	1.72
3	C1-P2-C4-N5 -64°; C4-N5-O6-H24 -176°; P2-C4-N7-N8 -167°; C4-N7-N8-H25 64°; C4-N7-C9-C10 -159°	1.82
4	C1-P2-C4-N5 -51°; C4-N5-O6-H24 179°; P2-C4-N7-N8 -166°; C4-N7-N8-H25 -51°; C4-N7-C9-C10 -154°	10.16